Relaxed molecules, calculated positions (Å). Atoms in no particular order

21
C6H10N2O3
N -1.171 3.453 -0.407
O 1.179 1.622 -0.374
H -1.404 4.435 -0.457
H 0.033 -4.679 1.430
O 0.644 -2.016 2.859
C 0.895 -4.214 1.905
H 0.999 -4.564 2.924
H -1.736 1.000 -1.309
H 0.593 -0.336 1.334
C 0.716 -2.731 1.905
H -1.698 3.224 -2.403
O 0.635 -2.274 0.604
H 0.046 3.326 -2.167
C -0.882 2.934 -1.741
H 1.773 -4.474 1.319
C 0.523 -0.931 0.429
H -0.336 3.381 0.161
C 0.327 0.914 -0.861
N 0.352 -0.496 -0.740
H -0.677 1.002 -2.705
C -0.809 1.421 -1.706

Bonds of each atom but hydrogen, with their lengths:
N1: H3 1.011, C14 1.460, H17 1.012
O2: C18 1.210
O5: C10 1.194
C6: H4 1.089, H7 1.082, C10 1.494, H15 1.087
C10: O5 1.194, C6 1.494, O12 1.381
O12: C10 1.381, C16 1.359
C14: N1 1.460, H11 1.090, H13 1.094, C21 1.515
C16: H9 1.085, O12 1.359, N19 1.259
C18: O2 1.210, N19 1.415, C21 1.504
N19: C16 1.259, C18 1.415
C21: H8 1.093, C14 1.515, C18 1.504, H20 1.091

Double bonds: O2=C18, O5=C10, C16=N19

SMILES: CC(=O)O/C=N/C(=O)CCN

Atoms in the order of the SMILES: C6, C10, O5, O12, C16, N19, C18, O2, C21, C14, N1


27
C11H12ClFO2
H 1.952 -0.795 -0.108
H -0.037 0.948 -4.208
H -1.297 -1.755 1.412
O -0.423 -0.366 -1.458
C 0.024 0.289 2.447
C 1.659 -0.246 0.775
C -2.435 -1.631 -1.045
C 2.159 1.372 2.471
O -1.722 1.342 -2.155
C 2.548 0.657 1.346
C -0.590 -1.381 0.669
H -3.169 -1.909 -0.289
C 0.901 1.198 3.029
H -2.954 -1.129 -1.858
C -1.392 -0.720 -0.441
H 3.531 0.805 0.927
H -0.071 -2.244 0.248
C -0.714 0.685 -2.214
H -1.968 -2.539 -1.426
C 0.379 1.019 -3.204
H -1.849 0.203 -0.084
Cl 3.263 2.497 3.190
H 0.618 1.761 3.906
C 0.387 -0.442 1.317
H 0.696 2.044 -3.019
F 1.465 0.186 -3.107
H -0.956 0.148 2.884

Bonds of each atom but hydrogen, with their lengths:
O4: C15 1.449, C18 1.327
C5: C13 1.391, C24 1.394, H27 1.082
C6: H1 1.080, C10 1.390, C24 1.396
C7: H12 1.090, H14 1.087, C15 1.511, H19 1.090
C8: C10 1.389, C13 1.387, Cl22 1.732
O9: C18 1.205
C10: C6 1.390, C8 1.389, H16 1.079
C11: H3 1.092, C15 1.521, H17 1.091, C24 1.502
C13: C5 1.391, C8 1.387, H23 1.080
C15: O4 1.449, C7 1.511, C11 1.521, H21 1.090
C18: O4 1.327, O9 1.205, C20 1.512
C20: H2 1.089, C18 1.512, H25 1.089, F26 1.372
Cl22: C8 1.732
C24: C5 1.394, C6 1.396, C11 1.502
F26: C20 1.372

Double bond: O9=C18
Aromatic bonds: C5:C13, C5:C24, C6:C10, C6:C24, C8:C10, C8:C13

SMILES: C[C@@H](Cc1ccc(Cl)cc1)OC(=O)CF

Atoms in the order of the SMILES: C7, C15, C11, C24, C5, C13, C8, Cl22, C10, C6, O4, C18, O9, C20, F26